**Calculated proton affinities (gas phase, 298.15 K, from a machine-learned potential, ±2 kJ/mol)**

**[N-]=[N+]=NC(=O)CC(=O)OCCc1ccccc1**

ion formed: atom, proton affinity (kJ/mol)
[N-]=[N+]=NC(=O)CC(=[OH+])OCCc1ccccc1: O, 885
[N-]=[N+]=NC(=[OH+])CC(=O)OCCc1ccccc1: O, 868

**OCC=CCCl**

[OH2+]CC=CCCl: O, 804

**N#Cc1ccc(CPc2ccc(N)cc2)cc1**

N#Cc1ccc(C[PH2+]c2ccc(N)cc2)cc1: P, 929
N#Cc1ccc(CPc2ccc([NH3+])cc2)cc1: N, 901
[NH+]#Cc1ccc(CPc2ccc(N)cc2)cc1: N, 837

**CS(=O)C1C=CCC1**

CS(=[OH+])C1C=CCC1: O, 905

**C=C(C=CBr)C(=O)O**

C=C(C=CBr)C(O)=[OH+]: O, 812

**Cc1nc(C(=O)O)cs1**

Cc1nc(C(O)=[OH+])cs1: O, 854
Cc1nc(C(=O)[OH2+])cs1: O, 770